Calculated isomers of C6H5F5 (gas phase, 298.15 K, from a machine-learned potential, ±0.02 eV):

{"isomer": "FC(F)/C=C/C=C/C(F)(F)F", "enthalpy_above_the_lowest_of_these_ev": 0.000}
{"isomer": "FC(F)C=C=CCC(F)(F)F", "enthalpy_above_the_lowest_of_these_ev": 0.537}